Electron affinities of radicals (computed, isolated molecules, 298.15 K, ±2 kJ/mol)

| radical | anion | electron affinity (kJ/mol) |
| --- | --- | --- |
| CC(C)[CH]C(=O)C(O)C1CO1 | CC(C)[CH-]C(=O)C(O)C1CO1 | 218 |
| CC(C)CC(=O)[C](O)C1CO1 | CC(C)CC(=O)[C-](O)C1CO1 | 181 |
| CC(C)CC(=O)C([O])C1CO1 | CC(C)CC(=O)C([O-])C1CO1 | 257 |
| CC(C)[CH]C(=O)C(O)CC(=O)O | CC(C)[CH-]C(=O)C(O)CC(=O)O | 258 |
| CC(C)CC(=O)C(O)[CH]C(=O)O | CC(C)CC(=O)C(O)[CH-]C(=O)O | 227 |
| CC(C)CC(=O)C(O)CC([O])=O | CC(C)CC(=O)C(O)CC(=O)[O-] | 399 |
| C[C](O)C(=O)Cc1ccc([N+](=O)[O-])cc1 | C[C-](O)C(=O)Cc1ccc([N+](=O)[O-])cc1 | 180 |
| CC([O])C(=O)Cc1ccc([N+](=O)[O-])cc1 | CC([O-])C(=O)Cc1ccc([N+](=O)[O-])cc1 | 286 |
| CC(O)C(=O)[CH]c1ccc([N+](=O)[O-])cc1 | CC(O)C(=O)[CH-]c1ccc([N+](=O)[O-])cc1 | 302 |
| C[CH]C(=O)C(O)OC(F)(F)F | C[CH-]C(=O)C(O)OC(F)(F)F | 252 |
| CCC(=O)[C](O)OC(F)(F)F | CCC(=O)[C-](O)OC(F)(F)F | 181 |
| C[CH]C(=O)C(O)[Si](C)(C)C | C[CH-]C(=O)C(O)[Si](C)(C)C | 201 |
| CCC(=O)[C](O)[Si](C)(C)C | CCC(=O)[C-](O)[Si](C)(C)C | 164 |
| CCC(=O)C([O])[Si](C)(C)C | CCC(=O)C([O-])[Si](C)(C)C | 198 |
| CC[C](O)C(C)=O | CC[C-](O)C(C)=O | 124 |
| CCC([O])C(C)=O | CCC([O-])C(C)=O | 228 |
| [CH2]C(=O)C(O)CC | [CH2-]C(=O)C(O)CC | 220 |